# Bond dissociation enthalpy by substituent, computed (gas phase, 298.15 K, ±2 kJ/mol)

| substituent | molecule | product | bond dissociation enthalpy (kJ/mol) |
| --- | --- | --- | --- |
| nitro | O=C(C[N+](=O)[O-])C(O)CCO | O=C(C[N+](=O)[O-])[C](O)CCO + [H] | 328 |
| methoxymethyl | COCCC(=O)C(O)CCO | COCCC(=O)[C](O)CCO + [H] | 330 |
| 4-aminophenyl | Nc1ccc(CC(=O)C(O)CCO)cc1 | Nc1ccc(CC(=O)[C](O)CCO)cc1 + [H] | 330 |
| chloromethyl | O=C(CCCl)C(O)CCO | O=C(CCCl)[C](O)CCO + [H] | 331 |
| H | CC(=O)C(O)CCO | CC(=O)[C](O)CCO + [H] | 335 |
| formyl | O=CCC(=O)C(O)CCO | O=CCC(=O)[C](O)CCO + [H] | 336 |

| substituent | molecule | product | bond dissociation enthalpy (kJ/mol) |
| --- | --- | --- | --- |
| carboxy | NC(CC(F)F)C(=O)O | [NH2] + O=C(O)[CH]CC(F)F | 339 |
| methoxycarbonyl | COC(=O)C(N)CC(F)F | COC(=O)[CH]CC(F)F + [NH2] | 340 |
| H | NCCC(F)F | [NH2] + [CH2]CC(F)F | 361 |
| carboxymethyl | NC(CC(=O)O)CC(F)F | [NH2] + O=C(O)C[CH]CC(F)F | 363 |
| hydroxy | NC(O)CC(F)F | [NH2] + O[CH]CC(F)F | 369 |
| chloro | NC(Cl)CC(F)F | [NH2] + FC(F)C[CH]Cl | 375 |

| substituent | molecule | product | bond dissociation enthalpy (kJ/mol) |
| --- | --- | --- | --- |
| hydroxy | C=CNC(O)C(=O)O | C=C[N]C(O)C(=O)O + [H] | 362 |
| cyano | C=CNC(C#N)C(=O)O | C=C[N]C(C#N)C(=O)O + [H] | 362 |
| vinyl | C=CNC(C=C)C(=O)O | C=C[N]C(C=C)C(=O)O + [H] | 364 |
| mercapto | C=CNC(S)C(=O)O | C=C[N]C(S)C(=O)O + [H] | 370 |
| H | C=CNCC(=O)O | C=C[N]CC(=O)O + [H] | 373 |
| 4-nitrophenyl | C=CNC(C(=O)O)c1ccc([N+](=O)[O-])cc1 | C=C[N]C(C(=O)O)c1ccc([N+](=O)[O-])cc1 + [H] | 375 |
| 4-(trifluoromethyl)phenyl | C=CNC(C(=O)O)c1ccc(C(F)(F)F)cc1 | C=C[N]C(C(=O)O)c1ccc(C(F)(F)F)cc1 + [H] | 376 |
| methoxycarbonyl | C=CNC(C(=O)O)C(=O)OC | C=C[N]C(C(=O)O)C(=O)OC + [H] | 379 |